## Computed conformers (isolated molecules, atoms numbered as in the SMILES, hydrogens last, from a machine-learned potential, ±0.1 kcal/mol)

### NC/C=C\[C@@H]([SiH3])C=O

{"conformer": "1", "shape": "H9-N1-C2-C3 55°; N1-C2-C3-C4 -118°; C3-C4-C5-Si6 85°; C4-C5-C7-O8 -20°", "energy_above_the_lowest_kcal_per_mol": 0.00}
{"conformer": "2", "shape": "H9-N1-C2-C3 62°; N1-C2-C3-C4 118°; C3-C4-C5-Si6 86°; C4-C5-C7-O8 -20°", "energy_above_the_lowest_kcal_per_mol": 0.12}
{"conformer": "3", "shape": "H9-N1-C2-C3 -68°; N1-C2-C3-C4 132°; C3-C4-C5-Si6 -72°; C4-C5-C7-O8 -15°", "energy_above_the_lowest_kcal_per_mol": 1.55}
{"conformer": "4", "shape": "H9-N1-C2-C3 58°; N1-C2-C3-C4 65°; C3-C4-C5-Si6 127°; C4-C5-C7-O8 -110°", "energy_above_the_lowest_kcal_per_mol": 2.16}
{"conformer": "5", "shape": "H9-N1-C2-C3 -177°; N1-C2-C3-C4 -121°; C3-C4-C5-Si6 103°; C4-C5-C7-O8 -124°", "energy_above_the_lowest_kcal_per_mol": 2.17}

### Nc1ccc([C@@H](C=O)/C=C/O)cc1

{"conformer": "1", "shape": "H14-N1-C2-C3 157°; C4-C5-C6-C7 125°; C5-C6-C7-O8 127°; C5-C6-C9-C10 13°; C9-C10-O11-H22 0°", "energy_above_the_lowest_kcal_per_mol": 0.00}
{"conformer": "2", "shape": "H14-N1-C2-C3 -26°; C4-C5-C6-C7 128°; C5-C6-C7-O8 115°; C5-C6-C9-C10 115°; C9-C10-O11-H22 -1°", "energy_above_the_lowest_kcal_per_mol": 0.57}
{"conformer": "3", "shape": "H14-N1-C2-C3 27°; C4-C5-C6-C7 -127°; C5-C6-C7-O8 -110°; C5-C6-C9-C10 122°; C9-C10-O11-H22 -2°", "energy_above_the_lowest_kcal_per_mol": 0.72}
{"conformer": "4", "shape": "H14-N1-C2-C3 -157°; C4-C5-C6-C7 128°; C5-C6-C7-O8 125°; C5-C6-C9-C10 11°; C9-C10-O11-H22 176°", "energy_above_the_lowest_kcal_per_mol": 1.36}
{"conformer": "5", "shape": "H14-N1-C2-C3 157°; C4-C5-C6-C7 47°; C5-C6-C7-O8 -111°; C5-C6-C9-C10 124°; C9-C10-O11-H22 -179°", "energy_above_the_lowest_kcal_per_mol": 1.50}

### Nc1ccc([C@@H](C=O)/C=C/[SiH3])cc1

{"conformer": "1", "shape": "H14-N1-C2-C3 157°; C4-C5-C6-C7 126°; C5-C6-C7-O8 122°; C5-C6-C9-C10 12°", "energy_above_the_lowest_kcal_per_mol": 0.00}
{"conformer": "2", "shape": "H14-N1-C2-C3 -26°; C4-C5-C6-C7 126°; C5-C6-C7-O8 124°; C5-C6-C9-C10 10°", "energy_above_the_lowest_kcal_per_mol": 0.00}
{"conformer": "3", "shape": "H14-N1-C2-C3 157°; C4-C5-C6-C7 130°; C5-C6-C7-O8 114°; C5-C6-C9-C10 117°", "energy_above_the_lowest_kcal_per_mol": 0.46}
{"conformer": "4", "shape": "H14-N1-C2-C3 -26°; C4-C5-C6-C7 127°; C5-C6-C7-O8 115°; C5-C6-C9-C10 116°", "energy_above_the_lowest_kcal_per_mol": 0.49}
{"conformer": "5", "shape": "H14-N1-C2-C3 157°; C4-C5-C6-C7 -58°; C5-C6-C7-O8 -159°; C5-C6-C9-C10 5°", "energy_above_the_lowest_kcal_per_mol": 0.89}

### Nc1ccc([C@@H](C=O)/C=C\[SiH3])cc1

{"conformer": "1", "shape": "H14-N1-C2-C3 157°; C4-C5-C6-C7 -76°; C5-C6-C7-O8 120°; C5-C6-C9-C10 54°", "energy_above_the_lowest_kcal_per_mol": 0.00}
{"conformer": "2", "shape": "H14-N1-C2-C3 -157°; C4-C5-C6-C7 -55°; C5-C6-C7-O8 114°; C5-C6-C9-C10 91°", "energy_above_the_lowest_kcal_per_mol": 0.17}
{"conformer": "3", "shape": "H14-N1-C2-C3 157°; C4-C5-C6-C7 -56°; C5-C6-C7-O8 117°; C5-C6-C9-C10 101°", "energy_above_the_lowest_kcal_per_mol": 0.20}
{"conformer": "4", "shape": "H14-N1-C2-C3 26°; C4-C5-C6-C7 125°; C5-C6-C7-O8 113°; C5-C6-C9-C10 108°", "energy_above_the_lowest_kcal_per_mol": 0.30}
{"conformer": "5", "shape": "H14-N1-C2-C3 -27°; C4-C5-C6-C7 126°; C5-C6-C7-O8 113°; C5-C6-C9-C10 112°", "energy_above_the_lowest_kcal_per_mol": 0.33}

### Nc1ccc([C@@H](C=O)/C=C/c2ccccc2)cc1

{"conformer": "1", "shape": "H19-N1-C2-C3 -27°; C4-C5-C6-C7 124°; C5-C6-C7-O8 125°; C5-C6-C9-C10 13°; C9-C10-C11-C12 17°", "energy_above_the_lowest_kcal_per_mol": 0.00}
{"conformer": "2", "shape": "H19-N1-C2-C3 26°; C4-C5-C6-C7 128°; C5-C6-C7-O8 112°; C5-C6-C9-C10 113°; C9-C10-C11-C12 164°", "energy_above_the_lowest_kcal_per_mol": 0.53}
{"conformer": "3", "shape": "H19-N1-C2-C3 -156°; C4-C5-C6-C7 124°; C5-C6-C7-O8 113°; C5-C6-C9-C10 114°; C9-C10-C11-C12 -15°", "energy_above_the_lowest_kcal_per_mol": 0.58}
{"conformer": "4", "shape": "H19-N1-C2-C3 157°; C4-C5-C6-C7 129°; C5-C6-C7-O8 112°; C5-C6-C9-C10 115°; C9-C10-C11-C12 13°", "energy_above_the_lowest_kcal_per_mol": 0.59}

### Nc1ccc(/C=C/[C@@H](C=O)CCl)cc1

{"conformer": "1", "shape": "H15-N1-C2-C3 -26°; C4-C5-C6-C7 -170°; C6-C7-C8-C9 110°; C7-C8-C9-O10 116°; C7-C8-C11-Cl12 66°", "energy_above_the_lowest_kcal_per_mol": 0.00}
{"conformer": "2", "shape": "H15-N1-C2-C3 -25°; C4-C5-C6-C7 -172°; C6-C7-C8-C9 -30°; C7-C8-C9-O10 120°; C7-C8-C11-Cl12 63°", "energy_above_the_lowest_kcal_per_mol": 0.52}
{"conformer": "3", "shape": "H15-N1-C2-C3 -26°; C4-C5-C6-C7 177°; C6-C7-C8-C9 -34°; C7-C8-C9-O10 102°; C7-C8-C11-Cl12 167°", "energy_above_the_lowest_kcal_per_mol": 0.63}
{"conformer": "4", "shape": "H15-N1-C2-C3 -26°; C4-C5-C6-C7 171°; C6-C7-C8-C9 107°; C7-C8-C9-O10 147°; C7-C8-C11-Cl12 -56°", "energy_above_the_lowest_kcal_per_mol": 0.78}
{"conformer": "5", "shape": "H15-N1-C2-C3 157°; C4-C5-C6-C7 173°; C6-C7-C8-C9 -111°; C7-C8-C9-O10 -92°; C7-C8-C11-Cl12 179°", "energy_above_the_lowest_kcal_per_mol": 1.18}